**Conformers (computed, gas phase, atoms numbered as in the SMILES, hydrogens last, ±0.004 eV)**

C/N=C(/CC(=O)O)CC(C)(C)C:

conformer: shape, relative energy (eV)
1: N2-C3-C4-C5 -32°; C3-C4-C5-O6 -154°; C4-C5-O7-H18 -8°; N2-C3-C8-C9 93°; C3-C8-C9-C10 58°; hydrogen bond O7-H···N2 1.71 Å, 0.000
2: N2-C3-C4-C5 -40°; C3-C4-C5-O6 -147°; C4-C5-O7-H18 -10°; N2-C3-C8-C9 -96°; C3-C8-C9-C10 -180°; hydrogen bond O7-H···N2 1.73 Å, 0.034
3: N2-C3-C4-C5 37°; C3-C4-C5-O6 150°; C4-C5-O7-H18 9°; N2-C3-C8-C9 104°; C3-C8-C9-C10 64°; hydrogen bond O7-H···N2 1.72 Å, 0.051
4: N2-C3-C4-C5 105°; C3-C4-C5-O6 6°; C4-C5-O7-H18 180°; N2-C3-C8-C9 91°; C3-C8-C9-C10 -63°, 0.116

C/N=C(\CC(=O)O)CC(C)(C)C:

1: N2-C3-C4-C5 -63°; C3-C4-C5-O6 -15°; C4-C5-O7-H18 178°; N2-C3-C8-C9 100°; C3-C8-C9-C10 -175°, 0.000
2: N2-C3-C4-C5 87°; C3-C4-C5-O6 -104°; C4-C5-O7-H18 -177°; N2-C3-C8-C9 87°; C3-C8-C9-C10 56°, 0.018
3: N2-C3-C4-C5 101°; C3-C4-C5-O6 95°; C4-C5-O7-H18 177°; N2-C3-C8-C9 85°; C3-C8-C9-C10 54°, 0.020
4: N2-C3-C4-C5 87°; C3-C4-C5-O6 7°; C4-C5-O7-H18 -179°; N2-C3-C8-C9 89°; C3-C8-C9-C10 56°, 0.036
5: N2-C3-C4-C5 87°; C3-C4-C5-O6 10°; C4-C5-O7-H18 -179°; N2-C3-C8-C9 -4°; C3-C8-C9-C10 -178°, 0.052

COC/C=C(/C)CCO:

1: C1-O2-C3-C4 177°; O2-C3-C4-C5 -97°; C4-C5-C7-C8 87°; C5-C7-C8-O9 -76°; C7-C8-O9-H23 56°; hydrogen bond O9-H···O2 1.96 Å, 0.000
2: C1-O2-C3-C4 -68°; O2-C3-C4-C5 -70°; C4-C5-C7-C8 104°; C5-C7-C8-O9 -57°; C7-C8-O9-H23 -28°; hydrogen bond O9-H···O2 1.93 Å, 0.040
3: C1-O2-C3-C4 -74°; O2-C3-C4-C5 116°; C4-C5-C7-C8 96°; C5-C7-C8-O9 -62°; C7-C8-O9-H23 55°, 0.108
4: C1-O2-C3-C4 176°; O2-C3-C4-C5 123°; C4-C5-C7-C8 96°; C5-C7-C8-O9 -62°; C7-C8-O9-H23 55°, 0.113
5: C1-O2-C3-C4 -175°; O2-C3-C4-C5 -130°; C4-C5-C7-C8 -92°; C5-C7-C8-O9 69°; C7-C8-O9-H23 -174°, 0.179

O=C(Cc1ccco1)C[C@@H](O)c1ccc(F)cc1:

1: O1-C2-C3-C4 -112°; C2-C3-C4-C5 76°; O1-C2-C9-C10 40°; C2-C9-C10-O11 -63°; C9-C10-O11-H27 44°; hydrogen bond O11-H···O1 1.96 Å, 0.000
2: O1-C2-C3-C4 148°; C2-C3-C4-C5 114°; O1-C2-C9-C10 -3°; C2-C9-C10-O11 61°; C9-C10-O11-H27 -64°; hydrogen bond O11-H···O1 2.09 Å, 0.012
3: O1-C2-C3-C4 149°; C2-C3-C4-C5 117°; O1-C2-C9-C10 67°; C2-C9-C10-O11 -65°; C9-C10-O11-H27 33°; hydrogen bond O11-H···O1 2.01 Å, 0.030
4: O1-C2-C3-C4 11°; C2-C3-C4-C5 -104°; O1-C2-C9-C10 -7°; C2-C9-C10-O11 62°; C9-C10-O11-H27 -63°; hydrogen bond O11-H···O1 2.08 Å, 0.065
5: O1-C2-C3-C4 131°; C2-C3-C4-C5 -86°; O1-C2-C9-C10 34°; C2-C9-C10-O11 -64°; C9-C10-O11-H27 49°; hydrogen bond O11-H···O1 1.97 Å, 0.072

CC(=O)c1cn[nH]n1:

1: C1-C2-C4-C5 -180°, 0.000
2: C1-C2-C4-C5 0°, 0.152

CN(C)[C@@H]1CC[C@@H]1B(O)O:

1: C1-N2-C4-C5 -61°; C6-C7-B8-O9 -101°; C7-B8-O9-H23 -5°; C7-B8-O10-H24 -178°; hydrogen bond O9-H···N2 1.85 Å, 0.000
2: C1-N2-C4-C5 39°; C6-C7-B8-O9 58°; C7-B8-O9-H23 179°; C7-B8-O10-H24 9°; hydrogen bond O10-H···N2 1.95 Å, 0.227
3: C1-N2-C4-C5 -60°; C6-C7-B8-O9 -13°; C7-B8-O9-H23 -177°; C7-B8-O10-H24 178°, 0.339
4: C1-N2-C4-C5 -178°; C6-C7-B8-O9 -18°; C7-B8-O9-H23 -180°; C7-B8-O10-H24 -179°, 0.491